Reaction enthalpies from bond strengths (computed, isolated molecules, 298.15 K, bond dissociation enthalpies in kJ/mol, ±2 kJ/mol):

OCCC1(O)CCSCO1 + methane (C) → ethanol (CCO) + CC1(O)CCSCO1
Broken: C-C in OCCC1(O)CCSCO1 381, C-H in methane (C) 438
Formed: C-C in ethanol (CCO) 364, C-H in CC1(O)CCSCO1 420
ΔH = 819 - 784 = 35 kJ/mol

OCCC12CCCCC1CCCC2 + water (O) → OCC12CCCCC1CCCC2 + methanol (CO)
Broken: C-C in OCCC12CCCCC1CCCC2 348, O-H in water (O) 496
Formed: C-O in OCC12CCCCC1CCCC2 384, C-H in methanol (CO) 402
ΔH = 844 - 786 = 58 kJ/mol

OCCC1CC2OCCCC12 + hydrogen ([H][H]) → water (O) + CCC1CC2OCCCC12
Broken: O-C in OCCC1CC2OCCCC12 393, H-H in hydrogen ([H][H]) 435
Formed: O-H in water (O) 496, C-H in CCC1CC2OCCCC12 424
ΔH = 828 - 920 = -92 kJ/mol